Bonds broken and formed (computed, isolated molecules, 298.15 K, bond dissociation enthalpies in kcal/mol, machine-learned potential, ±0.5 kcal/mol):

CCNC(=O)O + hydrogen peroxide, OO → water, O + CC(O)NC(=O)O; broken H-C in CCNC(=O)O 93.7, O-O in hydrogen peroxide, OO 50.1; formed H-O in water, O 118.6, C-O in CC(O)NC(=O)O 96.0; ΔH 143.8 - 214.6 = -70.8 kcal/mol